Calculated interaction energies (isolated molecules, molecules kept rigid in the shapes that they have in contact, zero with the same shapes far apart, ±0.004 eV)

**O=[N+]([O-])CCO and S (hydrogen sulfide), O···S**

| distance (Å) | energy (eV) |
| --- | --- |
| 3.04 | -0.073 |
| 3.24 | -0.149 |
| 3.44 | -0.166 |
| 3.64 | -0.156 |
| 3.84 | -0.136 |
| 4.14 | -0.104 |
| 4.44 | -0.076 |
| 4.94 | -0.044 |
| 5.44 | -0.026 |
| 6.44 | -0.010 |
| 7.44 | -0.004 |
| 9.44 | -0.001 |

**C/C=C/C=O and CC(N)=O (acetamide), O···H**

| distance (Å) | energy (eV) |
| --- | --- |
| 1.64 | -0.144 |
| 1.84 | -0.274 |
| 2.04 | -0.303 |
| 2.24 | -0.287 |
| 2.44 | -0.255 |
| 2.74 | -0.203 |
| 3.04 | -0.158 |
| 3.54 | -0.103 |
| 4.04 | -0.069 |
| 5.04 | -0.035 |
| 6.04 | -0.020 |
| 8.04 | -0.009 |